Computed reaction thermochemistry (gas phase, 298.15 K, machine-learned potential, ±0.02 eV):

reaction: type, ΔH (eV), Gibbs energy of reaction (eV)
- CSC1C=C(C2CC2)C1 + hydrogen bromide (Br) ⇌ CSC1CC(Br)(C2CC2)C1: addition of hydrogen bromide to the C=C bond, -0.876, -0.380
- CSC1C=C(C2CC2)C1 + hydrogen peroxide (OO) ⇌ CS(=O)C1C=C(C2CC2)C1 + water (O): oxidation of the sulfur atom with hydrogen peroxide, -2.327, -2.255
- CSC1C=C(C2CC2)C1 + chlorine (ClCl) ⇌ CSC1C=C(C2(Cl)CC2)C1 + hydrogen chloride (Cl): chlorination of a saturated carbon, -1.249, -1.210
- CSC1C=C(C2CC2)C1 + hydrogen ([H][H]) ⇌ CSC1C=C(C(C)C)C1: opening of the three-membered ring with hydrogen, -1.614, -1.261
- CSC1C=CC1 + water (O) ⇌ CSC1CCC1O: addition of water to the C=C bond, -0.738, -0.231
- CSC1C=CC1 + chlorine (ClCl) ⇌ CSC1C=CC1Cl + hydrogen chloride (Cl): chlorination of a saturated carbon, -1.338, -1.335
- CSC1C=CC1 + hydrogen peroxide (OO) ⇌ CS(=O)C1C=CC1 + water (O): oxidation of the sulfur atom with hydrogen peroxide, -2.262, -2.201
- CSC1C=CC1 + hydrogen ([H][H]) ⇌ methylthiocyclobutane (CSC1CCC1): hydrogenation of the C=C bond, -1.410, -1.041
- C[Si](C)(C)C1=CCC1 + chlorine (ClCl) ⇌ C[Si](C)(C)C1=CCC1Cl + hydrogen chloride (Cl): chlorination of a saturated carbon, -1.439, -1.406
- C[Si](C)(C)C1=CCC1 + hydrogen ([H][H]) ⇌ trimethylsilylcyclobutane (C[Si](C)(C)C1CCC1): hydrogenation of the C=C bond, -1.300, -0.892
- C[Si](C)(C)C1=CCC1 + chlorine (ClCl) ⇌ C[Si](C)(CCl)C1=CCC1 + hydrogen chloride (Cl): chlorination of a saturated carbon, -1.164, -1.151
- C[Si](C)(C)C1=CCC1 + hydrogen bromide (Br) ⇌ C[Si](C)(C)C1(Br)CCC1: addition of hydrogen bromide to the C=C bond, -0.961, -0.445
- C[Si](C)(C)C1C=CC1 + hydrogen chloride (Cl) ⇌ C[Si](C)(C)C1CCC1Cl: addition of hydrogen chloride to the C=C bond, -0.872, -0.371
- C[Si](C)(C)C1C=CC1 + water (O) ⇌ C[Si](C)(C)C1CCC1O: addition of water to the C=C bond, -0.651, -0.133
- C[Si](C)(C)C1C=CC1 + chlorine (ClCl) ⇌ C[Si](C)(CCl)C1C=CC1 + hydrogen chloride (Cl): chlorination of a saturated carbon, -1.112, -1.089
- C[Si](C)(C)C1C=CC1 + hydrogen bromide (Br) ⇌ C[Si](C)(C)C1CC(Br)C1: addition of hydrogen bromide to the C=C bond, -0.947, -0.466
- ClCC1=CCC1 + hydrogen chloride (Cl) ⇌ ClCC1CCC1Cl: addition of hydrogen chloride to the C=C bond, -0.871, -0.383
- ClCC1=CCC1 + hydrogen bromide (Br) ⇌ ClCC1(Br)CCC1: addition of hydrogen bromide to the C=C bond, -0.934, -0.433
- ClCC1=CCC1 + chlorine (ClCl) ⇌ ClCC1=CCC1Cl + hydrogen chloride (Cl): chlorination of a saturated carbon, -1.348, -1.326
- ClCC1=CCC1 + water (O) ⇌ OCC1=CCC1 + hydrogen chloride (Cl): exchange of chlorine for hydroxyl, 0.276, 0.301
- FC(F)(F)C1=CCC1 + hydrogen bromide (Br) ⇌ FC(F)(F)C1CCC1Br: addition of hydrogen bromide to the C=C bond, -1.003, -0.516
- FC(F)(F)C1=CCC1 + methane (C) ⇌ CC1=CCC1 + fluoroform (FC(F)F): exchange of groups with methane, 0.203, 0.139
- FC(F)(F)C1=CCC1 + hydrogen chloride (Cl) ⇌ FC(F)(F)C1CCC1Cl: addition of hydrogen chloride to the C=C bond, -0.933, -0.447
- FC(F)(F)C1=CCC1 + water (O) ⇌ OC1CCC1C(F)(F)F: addition of water to the C=C bond, -0.783, -0.278
- FC(F)(F)OC1=CCC1 + hydrogen bromide (Br) ⇌ FC(F)(F)OC1CCC1Br: addition of hydrogen bromide to the C=C bond, -0.904, -0.425
- FC(F)(F)OC1=CCC1 + hydrogen ([H][H]) ⇌ trifluoromethoxycyclobutane (FC(F)(F)OC1CCC1): hydrogenation of the C=C bond, -1.427, -1.036
- FC(F)(F)OC1=CCC1 + hydrogen chloride (Cl) ⇌ FC(F)(F)OC1CCC1Cl: addition of hydrogen chloride to the C=C bond, -0.831, -0.354
- FC(F)(F)OC1=CCC1 + water (O) ⇌ OC1CCC1OC(F)(F)F: addition of water to the C=C bond, -0.698, -0.189
- FC(F)(F)OC1C=CC1 + bromine (BrBr) ⇌ FC(F)(F)OC1CC(Br)C1Br: addition of bromine to the C=C bond, -1.433, -0.932
- FC(F)(F)OC1C=CC1 + water (O) ⇌ OC1CC(OC(F)(F)F)C1: addition of water to the C=C bond, -0.693, -0.199
- FC(F)(F)OC1C=CC1 + hydrogen chloride (Cl) ⇌ FC(F)(F)OC1CC(Cl)C1: addition of hydrogen chloride to the C=C bond, -0.886, -0.412
- FC(F)(F)OC1C=CC1 + chlorine (ClCl) ⇌ FC(F)(F)OC1(Cl)C=CC1 + hydrogen chloride (Cl): chlorination of a saturated carbon, -1.228, -1.186
- FC(F)C1C=CC1 + water (O) ⇌ OC1CCC1C(F)F: addition of water to the C=C bond, -0.678, -0.190
- FC(F)C1C=CC1 + chlorine (ClCl) ⇌ FC(F)C1(Cl)C=CC1 + hydrogen chloride (Cl): chlorination of a saturated carbon, -1.243, -1.209
- FC(F)C1C=CC1 + bromine (BrBr) ⇌ FC(F)C1CC(Br)C1Br: addition of bromine to the C=C bond, -1.455, -0.973
- FC(F)C1C=CC1 + hydrogen chloride (Cl) ⇌ FC(F)C1CCC1Cl: addition of hydrogen chloride to the C=C bond, -0.869, -0.405
- FC1=CCC1 + water (O) ⇌ OC1(F)CCC1: addition of water to the C=C bond, -1.035, -0.535
- FC1=CCC1 + bromine (BrBr) ⇌ FC1(Br)CCC1Br: addition of bromine to the C=C bond, -1.375, -0.876
- FC1=CCC1 + chlorine (ClCl) ⇌ FC1=CC(Cl)C1 + hydrogen chloride (Cl): chlorination of a saturated carbon, -1.305, -1.288
- FC1=CCC1 + water (O) ⇌ OC1CCC1F: addition of water to the C=C bond, -0.656, -0.168
- FC1C=CC1 + hydrogen chloride (Cl) ⇌ FC1CC(Cl)C1: addition of hydrogen chloride to the C=C bond, -0.896, -0.431
- FC1C=CC1 + chlorine (ClCl) ⇌ FC1C=CC1Cl + hydrogen chloride (Cl): chlorination of a saturated carbon, -1.317, -1.301
- FC1C=CC1 + bromine (BrBr) ⇌ FC1CC(Br)C1Br: addition of bromine to the C=C bond, -1.457, -0.978
- FC1C=CC1 + water (O) ⇌ OC1CCC1F: addition of water to the C=C bond, -0.733, -0.245
- FCC1C=CC1 + hydrogen chloride (Cl) ⇌ FCC1CC(Cl)C1: addition of hydrogen chloride to the C=C bond, -0.891, -0.422
- FCC1C=CC1 + water (O) ⇌ OC1CCC1CF: addition of water to the C=C bond, -0.693, -0.208
- FCC1C=CC1 + hydrogen ([H][H]) ⇌ fluoromethylcyclobutane (FCC1CCC1): hydrogenation of the C=C bond, -1.423, -1.036
- FCC1C=CC1 + hydrogen chloride (Cl) ⇌ FCC1CCC1Cl: addition of hydrogen chloride to the C=C bond, -0.922, -0.454